**Conformers, calculated (isolated molecules, atoms numbered as in the SMILES, hydrogens last, ±0.1 kcal/mol)**

**C#CCNC(=O)c1cccc(C(C)(C)C)c1**

conformer  shape                                                                       ΔE (kcal/mol)
1          C2-C3-N4-C5 178°; C3-N4-C5-O6 -4°; N4-C5-C7-C8 19°; C10-C11-C12-C13 118°    0.00
2          C2-C3-N4-C5 177°; C3-N4-C5-O6 -5°; N4-C5-C7-C8 -157°; C10-C11-C12-C13 3°    0.27
3          C2-C3-N4-C5 137°; C3-N4-C5-O6 5°; N4-C5-C7-C8 -23°; C10-C11-C12-C13 59°     0.40
4          C2-C3-N4-C5 -103°; C3-N4-C5-O6 -8°; N4-C5-C7-C8 -157°; C10-C11-C12-C13 61°  0.68

**C#CCNC(=O)c1cccc(C(C)=O)c1**

conformer  shape                                                                         ΔE (kcal/mol)
1          C2-C3-N4-C5 -178°; C3-N4-C5-O6 2°; N4-C5-C7-C8 164°; C10-C11-C12-C13 1°       0.00
2          C2-C3-N4-C5 177°; C3-N4-C5-O6 -3°; N4-C5-C7-C8 20°; C10-C11-C12-C13 178°      0.10
3          C2-C3-N4-C5 118°; C3-N4-C5-O6 5°; N4-C5-C7-C8 161°; C10-C11-C12-C13 1°        0.32
4          C2-C3-N4-C5 -97°; C3-N4-C5-O6 -7°; N4-C5-C7-C8 -161°; C10-C11-C12-C13 -1°     0.35
5          C2-C3-N4-C5 -180°; C3-N4-C5-O6 -5°; N4-C5-C7-C8 -159°; C10-C11-C12-C13 -177°  0.60

**C#CCNC(=O)c1cccc(C)c1**

conformer  shape                                                  ΔE (kcal/mol)
1          C2-C3-N4-C5 178°; C3-N4-C5-O6 -4°; N4-C5-C7-C8 22°     0.00
2          C2-C3-N4-C5 179°; C3-N4-C5-O6 -4°; N4-C5-C7-C8 20°     0.01
3          C2-C3-N4-C5 179°; C3-N4-C5-O6 5°; N4-C5-C7-C8 157°     0.19
4          C2-C3-N4-C5 -132°; C3-N4-C5-O6 -4°; N4-C5-C7-C8 26°    0.40
5          C2-C3-N4-C5 -123°; C3-N4-C5-O6 -6°; N4-C5-C7-C8 -156°  0.57